Calculated enthalpies of homolysis (isolated molecules, 298.15 K, ±0.4 kcal/mol):

**FC(F)(F)C=CS**

| bond | radicals formed | enthalpy of homolysis (kcal/mol) |
| --- | --- | --- |
| C-F | [F] + F[C](F)C=CS | 114.8 |
| C-H | FC(F)(F)[C]=CS + [H] | 114.3 |
| C-C | F[C](F)F + [CH]=CS | 109.4 |
| C-H | FC(F)(F)C=[C]S + [H] | 106.5 |
| C-S | [CH]=CC(F)(F)F + [SH] | 88.3 |
| S-H | FC(F)(F)C=C[S] + [H] | 84.0 |

**OB(O)CCCCl**

| bond | radicals formed | enthalpy of homolysis (kcal/mol) |
| --- | --- | --- |
| B-O | [OH] + O[B]CCCCl | 149.1 |
| O-H | [O]B(O)CCCCl + [H] | 114.3 |
| C-B | O[B]O + [CH2]CCCl | 103.6 |
| C-H | OB(O)CC[CH]Cl + [H] | 97.8 |
| C-H | OB(O)[CH]CCCl + [H] | 94.9 |
| C-H | OB(O)C[CH]CCl + [H] | 94.7 |
| C-C | [CH2]CB(O)O + [CH2]Cl | 87.5 |
| C-C | [CH2]B(O)O + [CH2]CCl | 84.8 |
| C-Cl | [CH2]CCB(O)O + [Cl] | 84.8 |

**CS(=O)c1nccc(F)n1**

| bond | radicals formed | enthalpy of homolysis (kcal/mol) |
| --- | --- | --- |
| C-F | CS(=O)c1n[c]ccn1 + [F] | 126.1 |
| C-H | CS(=O)c1nc[c]c(F)n1 + [H] | 116.9 |
| C-H | CS(=O)c1n[c]cc(F)n1 + [H] | 108.7 |
| C-H | [CH2]S(=O)c1nccc(F)n1 + [H] | 101.9 |
| C-S | C[S]=O + Fc1ccn[c]n1 | 58.6 |
| C-S | [CH3] + O=[S]c1nccc(F)n1 | 51.5 |